Computed geometry of CNc1nnc(CCCNc2c(Cl)nnnc2Cl)nc1NO, C10H13Cl2N9O (isolated molecules, Å, at the energy minimum)

Rotational constants (GHz): 0.382, 0.223, 0.187

35
C10H13Cl2N9O
N 1.473 -2.458 -1.925
N 0.009 2.322 0.478
H 0.160 -0.564 3.486
C 2.848 -2.730 -2.311
C 1.250 -1.782 -0.749
H -1.464 0.912 2.302
C -0.096 2.532 1.921
N -3.229 1.735 -1.187
H 0.900 2.840 2.238
H -2.807 -2.109 -0.285
C -0.094 -1.541 -0.323
N -1.534 1.029 -2.540
C -0.661 1.430 -1.648
H -0.767 3.363 2.115
H -0.755 1.640 3.731
O -2.373 -1.447 -0.830
Cl 1.000 1.247 -2.083
C -0.535 1.307 2.715
C 0.509 0.195 2.781
N -2.833 1.162 -2.300
C -2.363 2.141 -0.272
H 1.461 0.572 3.152
H 3.384 -3.310 -1.559
N -1.122 -2.012 -1.124
H 2.835 -3.269 -3.254
N 2.258 -1.291 -0.073
N -0.336 -0.941 0.806
C -0.973 1.981 -0.387
Cl -3.091 2.936 1.074
H 3.374 -1.789 -2.445
N 2.006 -0.591 1.063
H -0.946 -1.851 -2.109
C 0.761 -0.489 1.470
H 0.923 2.045 0.156
H 0.828 -3.216 -2.084